Computed conformers (gas phase, atoms numbered as in the SMILES, hydrogens last, ±0.004 eV):

C#C[C@H](CC1CC1)C(=O)NCC(=O)OC

{"conformer": "1", "shape": "C2-C3-C4-C5 -61°; C3-C4-C5-C6 -155°; C2-C3-C8-O9 -170°; C3-C8-N10-C11 169°; C8-N10-C11-C12 -134°", "energy_above_the_lowest_ev": 0.000}
{"conformer": "2", "shape": "C2-C3-C4-C5 63°; C3-C4-C5-C6 81°; C2-C3-C8-O9 -177°; C3-C8-N10-C11 179°; C8-N10-C11-C12 -179°", "energy_above_the_lowest_ev": 0.016}
{"conformer": "3", "shape": "C2-C3-C4-C5 63°; C3-C4-C5-C6 -159°; C2-C3-C8-O9 -173°; C3-C8-N10-C11 179°; C8-N10-C11-C12 -180°", "energy_above_the_lowest_ev": 0.051}
{"conformer": "4", "shape": "C2-C3-C4-C5 175°; C3-C4-C5-C6 -150°; C2-C3-C8-O9 -152°; C3-C8-N10-C11 164°; C8-N10-C11-C12 -68°", "energy_above_the_lowest_ev": 0.089}
{"conformer": "5", "shape": "C2-C3-C4-C5 168°; C3-C4-C5-C6 -79°; C2-C3-C8-O9 116°; C3-C8-N10-C11 176°; C8-N10-C11-C12 -174°", "energy_above_the_lowest_ev": 0.101}

Nc1ccc([C@H](O)CC(=O)CCF)cc1

{"conformer": "1", "shape": "H16-N1-C2-C3 156°; C4-C5-C6-O7 -150°; C5-C6-O7-H21 176°; C5-C6-C8-C9 -178°; C6-C8-C9-O10 -6°; hydrogen bond O7-H···O10 2.09 Å", "energy_above_the_lowest_ev": 0.000}
{"conformer": "2", "shape": "H16-N1-C2-C3 -27°; C4-C5-C6-O7 31°; C5-C6-O7-H21 175°; C5-C6-C8-C9 -180°; C6-C8-C9-O10 -1°; hydrogen bond O7-H···O10 2.11 Å", "energy_above_the_lowest_ev": 0.001}
{"conformer": "3", "shape": "H16-N1-C2-C3 -156°; C4-C5-C6-O7 21°; C5-C6-O7-H21 -88°; C5-C6-C8-C9 59°; C6-C8-C9-O10 64°; hydrogen bond O7-H···O10 2.01 Å", "energy_above_the_lowest_ev": 0.003}
{"conformer": "4", "shape": "H16-N1-C2-C3 27°; C4-C5-C6-O7 -165°; C5-C6-O7-H21 -88°; C5-C6-C8-C9 59°; C6-C8-C9-O10 64°; hydrogen bond O7-H···O10 2.00 Å", "energy_above_the_lowest_ev": 0.012}
{"conformer": "5", "shape": "H16-N1-C2-C3 -27°; C4-C5-C6-O7 30°; C5-C6-O7-H21 174°; C5-C6-C8-C9 -180°; C6-C8-C9-O10 1°; hydrogen bond O7-H···O10 2.11 Å", "energy_above_the_lowest_ev": 0.032}

CC(C)CC(=O)OC[SiH3]

{"conformer": "1", "shape": "C1-C2-C4-C5 169°; C2-C4-C5-O6 -20°; C4-C5-O7-C8 178°; C5-O7-C8-Si9 -179°", "energy_above_the_lowest_ev": 0.000}
{"conformer": "2", "shape": "C1-C2-C4-C5 171°; C2-C4-C5-O6 -25°; C4-C5-O7-C8 177°; C5-O7-C8-Si9 87°", "energy_above_the_lowest_ev": 0.011}
{"conformer": "3", "shape": "C1-C2-C4-C5 -179°; C2-C4-C5-O6 -114°; C4-C5-O7-C8 -178°; C5-O7-C8-Si9 -177°", "energy_above_the_lowest_ev": 0.015}
{"conformer": "4", "shape": "C1-C2-C4-C5 170°; C2-C4-C5-O6 -21°; C4-C5-O7-C8 177°; C5-O7-C8-Si9 -86°", "energy_above_the_lowest_ev": 0.015}
{"conformer": "5", "shape": "C1-C2-C4-C5 -176°; C2-C4-C5-O6 62°; C4-C5-O7-C8 179°; C5-O7-C8-Si9 88°", "energy_above_the_lowest_ev": 0.025}

CN(/C=C\[S@](C)=O)CCl

{"conformer": "1", "shape": "C1-N2-C3-C4 5°; C3-C4-S5-C6 -159°; C1-N2-C8-Cl9 73°", "energy_above_the_lowest_ev": 0.000}
{"conformer": "2", "shape": "C1-N2-C3-C4 154°; C3-C4-S5-C6 -118°; C1-N2-C8-Cl9 -74°", "energy_above_the_lowest_ev": 0.006}
{"conformer": "3", "shape": "C1-N2-C3-C4 -12°; C3-C4-S5-C6 -127°; C1-N2-C8-Cl9 -71°", "energy_above_the_lowest_ev": 0.034}
{"conformer": "4", "shape": "C1-N2-C3-C4 -14°; C3-C4-S5-C6 -145°; C1-N2-C8-Cl9 -71°", "energy_above_the_lowest_ev": 0.037}

C#C[C@](C)(c1cccc2c1CCO2)[C@@H](Br)N(C)C/C=N/O

{"conformer": "1", "shape": "C2-C3-C5-C6 125°; C2-C3-C14-Br15 170°; C3-C14-N16-C17 -85°; C14-N16-C18-C19 -66°; N16-C18-C19-N20 120°", "energy_above_the_lowest_ev": 0.000}
{"conformer": "2", "shape": "C2-C3-C5-C6 -151°; C2-C3-C14-Br15 -53°; C3-C14-N16-C17 -53°; C14-N16-C18-C19 -149°; N16-C18-C19-N20 -123°", "energy_above_the_lowest_ev": 0.004}
{"conformer": "3", "shape": "C2-C3-C5-C6 7°; C2-C3-C14-Br15 -50°; C3-C14-N16-C17 -57°; C14-N16-C18-C19 76°; N16-C18-C19-N20 -134°", "energy_above_the_lowest_ev": 0.019}
{"conformer": "4", "shape": "C2-C3-C5-C6 -38°; C2-C3-C14-Br15 -178°; C3-C14-N16-C17 -71°; C14-N16-C18-C19 -65°; N16-C18-C19-N20 122°", "energy_above_the_lowest_ev": 0.078}
{"conformer": "5", "shape": "C2-C3-C5-C6 -29°; C2-C3-C14-Br15 53°; C3-C14-N16-C17 -83°; C14-N16-C18-C19 -158°; N16-C18-C19-N20 -121°", "energy_above_the_lowest_ev": 0.078}

C#C[C@](C)(c1cccc2c1CCO2)[C@@H](Br)N(C)C/C=N\O

{"conformer": "1", "shape": "C2-C3-C5-C6 0°; C2-C3-C14-Br15 -44°; C3-C14-N16-C17 165°; C14-N16-C18-C19 144°; N16-C18-C19-N20 146°", "energy_above_the_lowest_ev": 0.000}
{"conformer": "2", "shape": "C2-C3-C5-C6 -168°; C2-C3-C14-Br15 -55°; C3-C14-N16-C17 162°; C14-N16-C18-C19 101°; N16-C18-C19-N20 -169°", "energy_above_the_lowest_ev": 0.061}
{"conformer": "3", "shape": "C2-C3-C5-C6 13°; C2-C3-C14-Br15 -46°; C3-C14-N16-C17 171°; C14-N16-C18-C19 174°; N16-C18-C19-N20 -77°", "energy_above_the_lowest_ev": 0.073}
{"conformer": "4", "shape": "C2-C3-C5-C6 135°; C2-C3-C14-Br15 180°; C3-C14-N16-C17 156°; C14-N16-C18-C19 114°; N16-C18-C19-N20 179°", "energy_above_the_lowest_ev": 0.096}